Computed enthalpies of isomers (isolated molecules, 298.15 K):

**C12H11F3O3 (±0.3 kcal/mol)**

isomer	ΔH relative to the lowest isomer listed (kcal/mol)
C=C[C@@H](O/C=C\Oc1ccccc1)OC(F)(F)F	0.0
C=C[C@@H](O/C=C/Oc1ccccc1)OC(F)(F)F	0.8

**C6H7BrO (±0.18 kcal/mol)**

isomer	ΔH relative to the lowest isomer listed (kcal/mol)
C#C[C@@H]1CO[C@@H](Br)C1	0.0
C#C[C@@H]1CO[C@H](Br)C1	1.1

**C10H10BClO4 (±0.3 kcal/mol)**

isomer	ΔH relative to the lowest isomer listed (kcal/mol)
O=C(/C=C/[C@@H](O)c1ccc(Cl)cc1)B(O)O	0.0
O=C(/C=C\[C@@H](O)c1ccc(Cl)cc1)B(O)O	0.7

**C14H25N5O2 (±0.9 kcal/mol)**

isomer	ΔH relative to the lowest isomer listed (kcal/mol)
O=C(N[C@@H]1CCCCN1)[C@]1(/C=N/O)CN[C@H]2CCN[C@H]2C1	0.0
CC(C)(C)[C@@H](O[C@@]1(C)CCCCNC1)C(=O)n1ncnn1	10.7
CNCc1cc(N)c(/C=N/O)c(C)c1N(C)[C@@](C)(N)OC	23.2

**C17H23N5S (±0.3 kcal/mol)**

isomer	ΔH relative to the lowest isomer listed (kcal/mol)
c1cnc2c(CN[C@@H]3CC[C@H]4SCCCC[C@@H]4C3)cnnc2n1	0.0
c1cnc2c(CN[C@@H]3CC[C@H]4SCCCC[C@H]4C3)cnnc2n1	1.1
c1cnc2c(CN[C@@H]3CC[C@@H]4SCCCC[C@@H]4C3)cnnc2n1	3.2
c1cnc2c(CN[C@@H]3CC[C@@H]4SCCCC[C@H]4C3)cnnc2n1	4.4

**C16H20O3 (±0.3 kcal/mol)**

isomer	ΔH relative to the lowest isomer listed (kcal/mol)
O=C(O)[C@@H]1CC[C@H]2CCC[C@]2(Oc2ccccc2)C1	0.0
O=C(O)[C@@H]1CC[C@@H]2CCC[C@]2(Oc2ccccc2)C1	0.2
O=C(O)[C@@H]1CC[C@@H]2CCC[C@@]2(Oc2ccccc2)C1	0.3
O=C(O)[C@@H]1CC[C@H]2CCC[C@@]2(Oc2ccccc2)C1	0.5